**Computed reaction thermochemistry (gas phase, 298.15 K, machine-learned potential, ±0.6 kcal/mol)**

reaction                                                             type                                             ΔH (kcal/mol)  ΔG (kcal/mol)
CC(C)c1cnn(C)n1 + C ⇌ CCC + Cc1cnn(C)n1                              exchange of groups with methane                  3.9            1.6
CC(C)c1cnn(C)n1 + O[N+](=O)[O-] ⇌ CC(C)c1nn(C)nc1[N+](=O)[O-] + O    nitration of the aromatic ring with nitric acid  -25.6          -23.8
CC(C)c1cnncn1 + C ⇌ CCC + Cc1cnncn1                                  exchange of groups with methane                  4.3            2.0
CC(C)c1cnncn1 + O[N+](=O)[O-] ⇌ CC(C)c1ncnnc1[N+](=O)[O-] + O        nitration of the aromatic ring with nitric acid  -22.8          -21.5
CC(C)c1cnnnc1 + ClCl ⇌ CC(CCl)c1cnnnc1 + Cl                          chlorination of a saturated carbon               -27.4          -26.9
CC(C)c1cnnnc1 + C ⇌ CC + CCc1cnnnc1                                  exchange of groups with methane                  3.9            2.7
CC(C)c1cnno1 + C ⇌ CC + CCc1cnno1                                    exchange of groups with methane                  4.1            3.0
CC(C)c1cnno1 + O[N+](=O)[O-] ⇌ CC(C)c1onnc1[N+](=O)[O-] + O          nitration of the aromatic ring with nitric acid  -22.6          -21.0
CC(C)c1cnoc1 + ClCl ⇌ CC(C)c1conc1Cl + Cl                            chlorination of the aromatic ring                -26.8          -26.0
CC(C)c1cnoc1 + O[N+](=O)[O-] ⇌ CC(C)c1conc1[N+](=O)[O-] + O          nitration of the aromatic ring with nitric acid  -22.4          -20.5
CC(C)c1cnsn1 + ClCl ⇌ CC(CCl)c1cnsn1 + Cl                            chlorination of a saturated carbon               -28.9          -28.4
CC(C)c1cnsn1 + ClCl ⇌ CC(C)(Cl)c1cnsn1 + Cl                          chlorination of a saturated carbon               -31.2          -30.2
CC(C)c1csnn1 + ClCl ⇌ CC(C)c1nnsc1Cl + Cl                            chlorination of the aromatic ring                -23.9          -23.4
CC(C)c1csnn1 + ClCl ⇌ CC(C)(Cl)c1csnn1 + Cl                          chlorination of a saturated carbon               -31.5          -30.4
CC(C)c1ncc(F)s1 + C ⇌ CC + CCc1ncc(F)s1                              exchange of groups with methane                  4.4            3.2
CC(C)c1ncc(F)s1 + ClCl ⇌ CC(C)(Cl)c1ncc(F)s1 + Cl                    chlorination of a saturated carbon               -31.2          -30.1
CC(C)c1ncn[nH]1 + C ⇌ CCC + Cc1ncn[nH]1                              exchange of groups with methane                  4.2            1.9
CC(C)c1ncn[nH]1 + O[N+](=O)[O-] ⇌ CC(C)c1nc([N+](=O)[O-])n[nH]1 + O  nitration of the aromatic ring with nitric acid  -22.7          -21.4
CC(C)c1ncno1 + ClCl ⇌ CC(C)c1nc(Cl)no1 + Cl                          chlorination of the aromatic ring                -25.9          -25.4
CC(C)c1ncno1 + C ⇌ CCC + Cc1ncno1                                    exchange of groups with methane                  3.6            1.4
CC(C)c1ncns1 + ClCl ⇌ CC(CCl)c1ncns1 + Cl                            chlorination of a saturated carbon               -28.0          -27.5
CC(C)c1ncns1 + C ⇌ CC + CCc1ncns1                                    exchange of groups with methane                  4.4            3.2
CC(C)c1ncon1 + C ⇌ CC + CCc1ncon1                                    exchange of groups with methane                  4.2            3.2
CC(C)c1ncon1 + O[N+](=O)[O-] ⇌ CC(C)c1noc([N+](=O)[O-])n1 + O        nitration of the aromatic ring with nitric acid  -16.0          -14.8